# Bond dissociation enthalpy by substituent (computed, isolated molecules, 298.15 K, machine-learned potential, ±0.02 eV)

substituent: molecule, product, bond dissociation enthalpy (eV)
H: CNC(=O)NCOC(C)=O, CNC([NH])=O + [CH2]OC(C)=O, 4.105
methyl: CCNC(=O)NCOC(C)=O, CCNC([NH])=O + [CH2]OC(C)=O, 4.108
ethynyl: C#CCNC(=O)NCOC(C)=O, C#CCNC([NH])=O + [CH2]OC(C)=O, 4.132
hydroxy: CC(=O)OCNC(=O)NCO, [CH2]OC(C)=O + [NH]C(=O)NCO, 4.174
methylsulfonyl: CC(=O)OCNC(=O)NCS(C)(=O)=O, [CH2]OC(C)=O + CS(=O)(=O)CNC([NH])=O, 4.190

methyl: CC(=O)c1cccc(C)c1, CC(=O)c1c[c]cc(C)c1 + [H], 4.887
H: CC(=O)c1ccccc1, CC(=O)c1c[c]ccc1 + [H], 4.888
hydroxy: CC(=O)c1cccc(O)c1, CC(=O)c1c[c]cc(O)c1 + [H], 4.897
methoxycarbonyl: COC(=O)c1cccc(C(C)=O)c1, COC(=O)c1c[c]cc(C(C)=O)c1 + [H], 4.901
fluoro: CC(=O)c1cccc(F)c1, CC(=O)c1c[c]cc(F)c1 + [H], 4.907